# Computed enthalpies of isomers (gas phase, 298.15 K)

## C12H11BrO (±0.2 kcal/mol)

| isomer | relative enthalpy (kcal/mol) |
| --- | --- |
| C=C/C=C(/Br)C(=O)Cc1ccccc1 | 2.2 |
| C=C/C=C(\Br)C(=O)Cc1ccccc1 | 0.0 |

## C12H15NO (±0.2 kcal/mol)

| isomer | relative enthalpy (kcal/mol) |
| --- | --- |
| C=C[C@H](N/C=C/c1ccccc1)OC | 0.1 |
| C=C[C@H](N/C=C\c1ccccc1)OC | 0.0 |

## C8H7NO (±0.5 kcal/mol)

| isomer | relative enthalpy (kcal/mol) |
| --- | --- |
| C#CCC(O)(C#N)CC#C | 85.4 |
| C#Cc1ccc(OC)cn1 | 50.7 |
| [C-]#[N+]COc1ccccc1 | 35.3 |
| N#CCc1cccc(O)c1 | 0.0 |

## C4H10O2Si (±0.3 kcal/mol)

| isomer | relative enthalpy (kcal/mol) |
| --- | --- |
| COC[C@H]1O[C@@H]1[SiH3] | 90.3 |
| O=C[C@H](CO)C[SiH3] | 55.2 |
| O=CC[SiH2]CCO | 45.4 |
| COC(=O)CC[SiH3] | 40.2 |
| CC(=O)O[C@H](C)[SiH3] | 39.4 |
| C=C(C)[SiH2]OCO | 32.0 |
| C[SiH2]COC(C)=O | 31.8 |
| O=C(O)CCC[SiH3] | 29.8 |
| CC[C@H]([SiH3])C(=O)O | 29.0 |
| CCO[SiH2]C(C)=O | 28.5 |
| CC(=O)CC[SiH2]O | 4.9 |
| C=CCCO[SiH2]O | 0.0 |

## C20H24BrF2N (±0.3 kcal/mol)

| isomer | relative enthalpy (kcal/mol) |
| --- | --- |
| CC(C)(C)/C(=C(\C(F)F)C1CCCCC1)c1ccc(Br)c(C#N)c1 | 0.5 |
| CC(C)(C)/C(=C(/C(F)F)C1CCCCC1)c1ccc(Br)c(C#N)c1 | 0.0 |

## C6H12S2 (±0.18 kcal/mol)

| isomer | relative enthalpy (kcal/mol) |
| --- | --- |
| CSC/C=C\CSC | 1.6 |
| CSC/C=C/CSC | 0.0 |

## C10H4BrF3N8 (±0.3 kcal/mol)

| isomer | relative enthalpy (kcal/mol) |
| --- | --- |
| FC(F)(F)c1[nH]nc(Br)c1/N=C\c1ncc2cnnnc2n1 | 1.8 |
| FC(F)(F)c1[nH]nc(Br)c1/N=C/c1ncc2cnnnc2n1 | 0.0 |

## C7H13NO (±0.4 kcal/mol)

| isomer | relative enthalpy (kcal/mol) |
| --- | --- |
| C1CC[C@H]2NOC[C@H]2C1 | 32.2 |
| C=CO[C@H](C)/C=C/CN | 31.0 |
| COCCCCCC#N | 10.9 |
| CC[C@H](C#N)CCCO | 0.0 |